## Computed bond dissociation enthalpies (isolated molecules, 298.15 K, ±2 kJ/mol)

### O=Cc1cccc(OCCO)c1

| bond | radicals formed | bond dissociation enthalpy (kJ/mol) |
| --- | --- | --- |
| C-C | formyl radical ([CH]=O) + OCCOc1c[c]ccc1 | 416 |
| C-O | O=Cc1c[c]ccc1 + [O]CCO | 431 |
| C-O | [O]c1cccc(C=O)c1 + [CH2]CO | 294 |
| C-C | [CH2]Oc1cccc(C=O)c1 + [CH2]O | 363 |
| C-O | [CH2]COc1cccc(C=O)c1 + hydroxyl radical ([OH]) | 401 |
| C-H | O=[C]c1cccc(OCCO)c1 + hydrogen atom ([H]) | 382 |
| C-H | O=Cc1[c]ccc(OCCO)c1 + hydrogen atom ([H]) | 479 |
| C-H | O=Cc1c[c]cc(OCCO)c1 + hydrogen atom ([H]) | 473 |
| C-H | O=Cc1cc[c]c(OCCO)c1 + hydrogen atom ([H]) | 476 |
| C-H | O=Cc1cccc(O[CH]CO)c1 + hydrogen atom ([H]) | 409 |
| C-H | O=Cc1cccc(OC[CH]O)c1 + hydrogen atom ([H]) | 401 |
| O-H | [O]CCOc1cccc(C=O)c1 + hydrogen atom ([H]) | 448 |
| C-H | O=Cc1[c]c(OCCO)ccc1 + hydrogen atom ([H]) | 482 |

### CSC=CCc1ccc(C(F)(F)F)cc1

| bond | radicals formed | bond dissociation enthalpy (kJ/mol) |
| --- | --- | --- |
| C-S | methyl radical ([CH3]) + FC(F)(F)c1ccc(CC=C[S])cc1 | 280 |
| C-S | C[S] + [CH]=CCc1ccc(C(F)(F)F)cc1 | 360 |
| C-C | [CH]=CSC + [CH2]c1ccc(C(F)(F)F)cc1 | 376 |
| C-C | [CH2]C=CSC + FC(F)(F)c1cc[c]cc1 | 360 |
| C-C | CSC=CCc1cc[c]cc1 + F[C](F)F | 465 |
| C-F | CSC=CCc1ccc([C](F)F)cc1 + fluorine atom ([F]) | 500 |
| C-H | [CH2]SC=CCc1ccc(C(F)(F)F)cc1 + hydrogen atom ([H]) | 393 |
| C-H | CS[C]=CCc1ccc(C(F)(F)F)cc1 + hydrogen atom ([H]) | 434 |
| C-H | CSC=[C]Cc1ccc(C(F)(F)F)cc1 + hydrogen atom ([H]) | 454 |
| C-H | CSC=C[CH]c1ccc(C(F)(F)F)cc1 + hydrogen atom ([H]) | 332 |
| C-H | CSC=CCc1[c]cc(C(F)(F)F)cc1 + hydrogen atom ([H]) | 473 |
| C-H | CSC=CCc1c[c]c(C(F)(F)F)cc1 + hydrogen atom ([H]) | 477 |

### O=[N+]([O-])c1nc(O)c[nH]1

| bond | radicals formed | bond dissociation enthalpy (kJ/mol) |
| --- | --- | --- |
| C-O | O=[N+]([O-])c1n[c]c[nH]1 + hydroxyl radical ([OH]) | 495 |
| O-H | [O]c1c[nH]c([N+](=O)[O-])n1 + hydrogen atom ([H]) | 362 |
| C-H | O=[N+]([O-])c1nc(O)[c][nH]1 + hydrogen atom ([H]) | 513 |
| N-H | O=[N+]([O-])C1=NC(O)=C[N]1 + hydrogen atom ([H]) | 381 |
| C-N | O=[N+][O-] + Oc1c[nH][c]n1 | 313 |